Deprotonation enthalpies of CC(=O)Oc1cccc(C(=O)NC[N+](=O)[O-])c1, calculated (isolated molecules, 298.15 K, ±3 kJ/mol):

| ion formed | atom | deprotonation enthalpy (kJ/mol) |
| --- | --- | --- |
| CC(=O)Oc1cccc(C(=O)[N-]C[N+](=O)[O-])c1 | N | 1407.5 |
| CC(=O)Oc1cccc(C(=O)N[CH-][N+](=O)[O-])c1 | C | 1426.9 |
| [CH2-]C(=O)Oc1cccc(C(=O)NC[N+](=O)[O-])c1 | C | 1472.5 |